**Reaction energies (calculated, gas phase, 298.15 K, machine-learned potential, ±0.03 eV)**

reaction                                                                                                  heat of reaction (eV)
CC(=O)COC(=O)CC(=O)OCCl + Cl -> COC(=O)CC(=O)OCC(C)=O + ClCl                                              1.206
COC(=O)CC(=O)OCC(C)O -> COC(=O)CC(=O)OCC(C)=O + [H][H]                                                    0.675
CC(=O)COC(C)=O + COC(C)=O -> COC(=O)CC(=O)OCC(C)=O + C                                                    0.038
CC(=O)COC(=O)CC(=O)O + CO -> COC(=O)CC(=O)OCC(C)=O + O                                                    -0.204
COC(=O)c1cccc(S(=O)(=O)NCC(C)=NO)c1 + O -> COC(=O)c1cccc(S(=O)(=O)NCC(C)=O)c1 + NO                        0.433
COC(=O)c1cccc(S(=O)(=O)NCC(C)=O)c1[N+](=O)[O-] + O -> COC(=O)c1cccc(S(=O)(=O)NCC(C)=O)c1 + O[N+](=O)[O-]  0.782
CC(=O)CNS(=O)(=O)c1cccc(C(=O)O)c1 + CO -> COC(=O)c1cccc(S(=O)(=O)NCC(C)=O)c1 + O                          -0.230
CN=C(C)CNS(=O)(=O)c1cccc(C(=O)OC)c1 + O -> COC(=O)c1cccc(S(=O)(=O)NCC(C)=O)c1 + CN                        -0.004
COC=O + CSc1csc(C)n1 -> COC(=O)c1nc(SC)cs1 + C                                                            -0.201
COC(=O)c1nc(SC)c(Cl)s1 + Cl -> COC(=O)c1nc(SC)cs1 + ClCl                                                  1.078
COC(=O)c1nc(SC)c([N+](=O)[O-])s1 + O -> COC(=O)c1nc(SC)cs1 + O[N+](=O)[O-]                                1.076
COC(=O)c1nc(SCCl)cs1 + Cl -> COC(=O)c1nc(SC)cs1 + ClCl                                                    1.165
CC(C)(C)CO + NC(S)C(=O)O -> CC(C)(C)COC(=O)C(N)S + O                                                      -0.256
CC(C)(C)COC(=O)C(N)(S)Cl + Cl -> CC(C)(C)COC(=O)C(N)S + ClCl                                              1.226
CC(C)(C)COC=O + CC(N)S -> CC(C)(C)COC(=O)C(N)S + C                                                        -0.335
CC(C)(CCl)COC(=O)C(N)S + Cl -> CC(C)(C)COC(=O)C(N)S + ClCl                                                1.230
O=C1C(Cl)CCCN1Cc1ccccc1 + Cl -> O=C1CCCCN1Cc1ccccc1 + ClCl                                                1.197
O=C1CCCCN1Cc1cccc([N+](=O)[O-])c1 + O -> O=C1CCCCN1Cc1ccccc1 + O[N+](=O)[O-]                              1.345
O=C1CC(Cl)CCN1Cc1ccccc1 + Cl -> O=C1CCCCN1Cc1ccccc1 + ClCl                                                1.343
O=C1CCCCN1Cc1ccccc1Cl + Cl -> O=C1CCCCN1Cc1ccccc1 + ClCl                                                  1.284
CCCl + CP(C)CCF -> CP(C)CC(F)CCl + C                                                                      -0.252
CP(C)C(Cl)C(F)CCl + Cl -> CP(C)CC(F)CCl + ClCl                                                            1.234
CCP(C)C + FCCCl -> CP(C)CC(F)CCl + C                                                                      -0.328
CP(C)CC(F)CO + Cl -> CP(C)CC(F)CCl + O                                                                    -0.198